**Calculated isomers of C8H11NO5 (isolated molecules, 298.15 K, ±3 kJ/mol)**

isomer: ΔH relative to the lowest isomer listed (kJ/mol)
- COC(=O)[C@H]1C[C@H](NC(C)=O)C(=O)O1: 0.0
- CC(=O)C/C=N\OC(=O)COC(C)=O: 204.0